Reaction enthalpies from bond strengths (calculated, isolated molecules, 298.15 K, bond dissociation enthalpies in kJ/mol, ±2 kJ/mol):

NCCC(F)C1CC1 + ClCl -> NCCC(F)Cl + ClC1CC1; broken C-C in NCCC(F)C1CC1 423.5, Cl-Cl in ClCl 242.0; formed C-Cl in NCCC(F)Cl 362.0, C-Cl in ClC1CC1 383.8; ΔH 665.5 - 745.8 = -80.3 kJ/mol

CNS(=O)(=O)c1cccc(OC(C)=O)c1 + S -> CC(=O)Oc1cccc(S(=O)(=O)NCS)c1 + [H][H]; broken C-H in CNS(=O)(=O)c1cccc(OC(C)=O)c1 403.2, S-H in S 380.5; formed C-S in CC(=O)Oc1cccc(S(=O)(=O)NCS)c1 291.1, H-H in [H][H] 435.4; ΔH 783.7 - 726.5 = 57.2 kJ/mol